Enthalpies of homolysis of CCCNC(=O)c1cccc(CN)c1, calculated (gas phase, 298.15 K, ±2 kJ/mol)

bond	radicals formed	enthalpy of homolysis (kJ/mol)
C-N	[CH2]c1cccc(C(=O)NCCC)c1 + amino radical, [NH2]	308.4
C-H	CCCNC(=O)c1cccc([CH]N)c1 + hydrogen atom, [H]	337.4
C-C	ethyl radical, [CH2]C + [CH2]NC(=O)c1cccc(CN)c1	343.7
C-C	methyl radical, [CH3] + [CH2]CNC(=O)c1cccc(CN)c1	378.5
C-H	CC[CH]NC(=O)c1cccc(CN)c1 + hydrogen atom, [H]	387.8
C-N	[CH2]CC + [NH]C(=O)c1cccc(CN)c1	396.6
C-C	CCCNC(=O)c1c[c]ccc1 + [CH2]N	400.6
C-N	CCC[NH] + NCc1cccc([C]=O)c1	402.6
C-H	C[CH]CNC(=O)c1cccc(CN)c1 + hydrogen atom, [H]	417.1
N-H	CCCNC(=O)c1cccc(C[NH])c1 + hydrogen atom, [H]	417.6
C-C	CCCN[C]=O + NCc1c[c]ccc1	424.0
C-H	[CH2]CCNC(=O)c1cccc(CN)c1 + hydrogen atom, [H]	424.8
N-H	CCC[N]C(=O)c1cccc(CN)c1 + hydrogen atom, [H]	444.3
C-H	CCCNC(=O)c1[c]ccc(CN)c1 + hydrogen atom, [H]	464.2
C-H	CCCNC(=O)c1[c]c(CN)ccc1 + hydrogen atom, [H]	464.4
C-H	CCCNC(=O)c1cc[c]c(CN)c1 + hydrogen atom, [H]	471.3
C-H	CCCNC(=O)c1c[c]cc(CN)c1 + hydrogen atom, [H]	471.3